## Reaction enthalpies from bond strengths (computed, isolated molecules, 298.15 K, bond dissociation enthalpies in kcal/mol, ±0.6 kcal/mol)

CC(C)N1CCC(Cc2ccccc2)CC1=O + O → O=C1CC(Cc2ccccc2)CCN1O + CCC; broken N-C in CC(C)N1CCC(Cc2ccccc2)CC1=O 91.4, O-H in O 118.6; formed N-O in O=C1CC(Cc2ccccc2)CCN1O 71.9, C-H in CCC 98.4; ΔH 210.0 - 170.3 = 39.7 kcal/mol

CC(C)N1CCC(N(C)C)CC1=O + N → CN(C)N + CC(C)N1CCCCC1=O; broken N-C in CC(C)N1CCC(N(C)C)CC1=O 77.4, N-H in N 107.2; formed N-N in CN(C)N 62.4, C-H in CC(C)N1CCCCC1=O 97.9; ΔH 184.6 - 160.3 = 24.3 kcal/mol